Bonds broken and formed, computed (gas phase, 298.15 K, bond dissociation enthalpies in kcal/mol, machine-learned potential, ±0.5 kcal/mol)

N#CC1COC(O)C1 + N -> NC1COC(O)C1 + C#N
Broken: C-C in N#CC1COC(O)C1 117.7, N-H in N 107.2
Formed: C-N in NC1COC(O)C1 86.3, C-H in C#N 126.3
ΔH = 224.9 - 212.6 = 12.3 kcal/mol